**Reaction enthalpies from bond strengths, computed (isolated molecules, 298.15 K, bond dissociation enthalpies in kcal/mol, from a machine-learned potential, ±0.6 kcal/mol)**

CN(C)c1c[nH]c2cc(Cl)ccc12 + N -> Nc1c[nH]c2cc(Cl)ccc12 + CNC; broken C-N in CN(C)c1c[nH]c2cc(Cl)ccc12 99.8, N-H in N 107.2; formed C-N in Nc1c[nH]c2cc(Cl)ccc12 106.8, N-H in CNC 93.8; ΔH 207.0 - 200.6 = 6.4 kcal/mol